# Computed interaction energies (isolated molecules, molecules kept rigid in the shapes that they have in contact, zero with the same shapes far apart, machine-learned potential, ±0.4 kJ/mol)

## CCCCN=O and CC, C···C

distance (Å)  energy (kJ/mol)
3.25          -3
3.45          -7
3.65          -7
3.85          -7
4.05          -6
4.35          -4
4.65          -3
5.15          -2
5.65          -1
6.65          0
7.65          0
9.65          0

## CSC and C, S···H

distance (Å)  energy (kJ/mol)
2.53          -2
2.73          -6
2.93          -6
3.13          -6
3.33          -5
3.63          -4
3.93          -3
4.43          -1
4.93          -1
5.93          0
6.93          0
8.93          0